**Conformers (computed, isolated molecules, atoms numbered as in the SMILES, hydrogens last, ±0.1 kcal/mol)**

CO[C@H]1CC[C@H](C=O)C1=O

conformer	shape	ΔE (kcal/mol)
1	C1-O2-C3-C4 173°; C5-C6-C7-O8 3°	0.00
2	C1-O2-C3-C4 163°; C5-C6-C7-O8 3°	0.65
3	C1-O2-C3-C4 82°; C5-C6-C7-O8 2°	2.12
4	C1-O2-C3-C4 73°; C5-C6-C7-O8 6°	2.15

CO[C@H]1CC[C@@H](C=O)C1=O

conformer	shape	ΔE (kcal/mol)
1	C1-O2-C3-C4 163°; C5-C6-C7-O8 -7°	0.00
2	C1-O2-C3-C4 173°; C5-C6-C7-O8 -10°	0.04
3	C1-O2-C3-C4 172°; C5-C6-C7-O8 -124°	1.16
4	C1-O2-C3-C4 73°; C5-C6-C7-O8 -6°	1.38
5	C1-O2-C3-C4 -62°; C5-C6-C7-O8 -3°	1.43